Tautomeric equilibria, computed (gas phase, 298.15 K, ±2 kJ/mol):

tautomer A: tautomer B, ΔH (A to B) (kJ/mol), ΔG (A to B) (kJ/mol)
- CC(=O)CCCCC[N+](=O)[O-]: CC(O)=CCCCC=[N+]([O-])O, 79.8, 86.3
- CC(=O)CCCCC[N+](=O)[O-]: CC(O)=CCCCC[N+](=O)[O-], 42.1, 48.4
- CC(=O)CCCCC[N+](=O)[O-]: C=C(O)CCCCC[N+](=O)[O-], 52.4, 54.3
- CC(=O)CCCCC[N+](=O)[O-]: CC(=O)CCCCC=[N+]([O-])O, 50.8, 51.2
- CC(=O)NCCCCCBr: CC(O)=NCCCCCBr, 58.6, 57.1
- CC(=O)NCCCCCBr: C=C(O)NCCCCCBr, 108.4, 108.3
- CC(=O)NCCCCCC(N)=O: CC(=O)NCCCCC=C(N)O, 104.9, 110.8
- CC(=O)NCCCCCC(N)=O: C=C(O)NCCCCC=C(N)O, 218.6, 224.0
- CC(=O)NCCCCCC(N)=O: C=C(O)NCCCCCC(N)=O, 121.4, 123.1
- CC(=O)NCCCCCC(N)=O: CC(O)=NCCCCC=C(N)O, 148.5, 153.7